**Computed interaction energies (gas phase, molecules kept rigid in the shapes that they have in contact, zero with the same shapes far apart, ±0.4 kJ/mol)**

CC(=O)CP and CC#N, C···C:

distance (Å)	interaction energy (kJ/mol)
2.82	-16
3.02	-27
3.22	-30
3.42	-29
3.62	-25
3.92	-20
4.22	-16
4.72	-11
5.22	-7
6.22	-4
7.22	-2
9.22	-1

CP(C)CC#N and FC(F)F, N···C:

distance (Å)	interaction energy (kJ/mol)
2.90	-10
3.10	-18
3.30	-19
3.50	-18
3.70	-16
4.00	-13
4.30	-10
4.80	-7
5.30	-4
6.30	-2
7.30	-1
9.30	0